# Calculated conformers of C[C@@]1(Oc2nncc(S)n2)C[C@](S)(C(=O)O)NC[C@@H]1NN (gas phase, atoms numbered as in the SMILES, hydrogens last, machine-learned potential, ±0.4 kJ/mol)

conformer,shape,ΔE (kJ/mol)
1,C1-C2-O3-C4 65°; C2-O3-C4-N5 -180°; C7-C8-S9-H26 -178°; C11-C12-S13-H29 -170°; C11-C12-C14-O15 13°; C1 on C2 axial; O3 on C2 equatorial; S13 on C12 axial; C14 on C12 equatorial; N20 on C19 axial,0.0
2,C1-C2-O3-C4 62°; C2-O3-C4-N5 -174°; C7-C8-S9-H26 -180°; C11-C12-S13-H29 -51°; C11-C12-C14-O15 -141°; C1 on C2 axial; O3 on C2 equatorial; S13 on C12 axial; C14 on C12 equatorial; N20 on C19 axial,8.1
3,C1-C2-O3-C4 65°; C2-O3-C4-N5 2°; C7-C8-S9-H26 179°; C11-C12-S13-H29 -172°; C11-C12-C14-O15 12°; C1 on C2 axial; O3 on C2 equatorial; S13 on C12 axial; C14 on C12 equatorial; N20 on C19 axial,8.2
4,C1-C2-O3-C4 -61°; C2-O3-C4-N5 176°; C7-C8-S9-H26 -179°; C11-C12-S13-H29 -101°; C11-C12-C14-O15 100°; C1 on C2 axial; O3 on C2 equatorial; S13 on C12 axial; C14 on C12 equatorial; N20 on C19 axial; hydrogen bond O16-H···N17 2.06 Å,9.6
5,C1-C2-O3-C4 62°; C2-O3-C4-N5 1°; C7-C8-S9-H26 179°; C11-C12-S13-H29 -57°; C11-C12-C14-O15 -140°,13.8